Conformers, calculated (gas phase, atoms numbered as in the SMILES, hydrogens last, machine-learned potential, ±0.4 kJ/mol)

CC(=O)c1ccccc1/C=C/n1ncnn1

conformer: shape | relative energy (kJ/mol)
1: C1-C2-C4-C5 18°; C8-C9-C10-C11 38°; C10-C11-N12-N13 5° | 0.00
2: C1-C2-C4-C5 -20°; C8-C9-C10-C11 -36°; C10-C11-N12-N13 173° | 3.26
3: C1-C2-C4-C5 -145°; C8-C9-C10-C11 38°; C10-C11-N12-N13 0° | 6.00
4: C1-C2-C4-C5 -146°; C8-C9-C10-C11 38°; C10-C11-N12-N13 -179° | 8.89

CC(=O)N/C(O)=C\C(=O)CCCl

1: C1-C2-N4-C5 179°; C2-N4-C5-O6 0°; N4-C5-O6-H17 0°; C5-C7-C8-O9 0°; C7-C8-C10-C11 -180°; hydrogen bond N4-H···O9 1.76 Å; hydrogen bond O6-H···O3 1.67 Å | 0.00
2: C1-C2-N4-C5 -180°; C2-N4-C5-O6 -1°; N4-C5-O6-H17 0°; C5-C7-C8-O9 1°; C7-C8-C10-C11 138°; hydrogen bond N4-H···O9 1.74 Å; hydrogen bond O6-H···O3 1.67 Å | 0.22
3: C1-C2-N4-C5 179°; C2-N4-C5-O6 -1°; N4-C5-O6-H17 0°; C5-C7-C8-O9 3°; C7-C8-C10-C11 60°; hydrogen bond N4-H···O9 1.75 Å; hydrogen bond O6-H···O3 1.67 Å | 6.23
4: C1-C2-N4-C5 -178°; C2-N4-C5-O6 -1°; N4-C5-O6-H17 0°; C5-C7-C8-O9 0°; C7-C8-C10-C11 9°; hydrogen bond N4-H···O9 1.73 Å; hydrogen bond O6-H···O3 1.67 Å | 8.56